Calculated bonds broken and formed (isolated molecules, 298.15 K, bond dissociation enthalpies in kJ/mol, ±2 kJ/mol)

Fc1ccc(Br)o1 + ClCl (chlorine) -> Cl (hydrogen chloride) + Fc1oc(Br)cc1Cl; broken H-C in Fc1ccc(Br)o1 510.3, Cl-Cl in ClCl (chlorine) 242.0; formed H-Cl in Cl (hydrogen chloride) 431.1, C-Cl in Fc1oc(Br)cc1Cl 420.1; ΔH 752.3 - 851.2 = -98.9 kJ/mol

C=CC(N)C(=O)OCF + BrBr (bromine) -> C=CBr + NC(Br)C(=O)OCF; broken C-C in C=CC(N)C(=O)OCF 333.0, Br-Br in BrBr (bromine) 192.5; formed C-Br in C=CBr 333.9, C-Br in NC(Br)C(=O)OCF 216.8; ΔH 525.5 - 550.7 = -25.2 kJ/mol